Calculated conformers (gas phase, atoms numbered as in the SMILES, hydrogens last, ±0.1 kcal/mol)

**CP(C)[C@@]12C[C@@H](Cl)CC[C@H]1CCN(C(F)(F)F)[C@H]2C(=O)O**

{"conformer": "1", "shape": "C1-P2-C4-C5 144°; C12-N13-C14-F15 175°; N13-C18-C19-O20 55°; C18-C19-O21-H41 -178°; P2 on C4 axial; C18 on C4 equatorial; Cl7 on C6 axial; C11 on C10 equatorial; P2 on C4 axial; C5 on C4 equatorial; C9 on C10 equatorial; C14 on N13 equatorial; C19 on C18 equatorial", "relative_energy_kcal_per_mol": 0.00}
{"conformer": "2", "shape": "C1-P2-C4-C5 133°; C12-N13-C14-F15 55°; N13-C18-C19-O20 81°; C18-C19-O21-H41 -180°", "relative_energy_kcal_per_mol": 1.38}
{"conformer": "3", "shape": "C1-P2-C4-C5 18°; C12-N13-C14-F15 169°; N13-C18-C19-O20 -172°; C18-C19-O21-H41 -179°", "relative_energy_kcal_per_mol": 2.09}
{"conformer": "4", "shape": "C1-P2-C4-C5 136°; C12-N13-C14-F15 -65°; N13-C18-C19-O20 -112°; C18-C19-O21-H41 180°", "relative_energy_kcal_per_mol": 3.43}
{"conformer": "5", "shape": "C1-P2-C4-C5 -105°; C12-N13-C14-F15 -65°; N13-C18-C19-O20 66°; C18-C19-O21-H41 -178°; P2 on C4 axial; C18 on C4 equatorial; Cl7 on C6 axial; C11 on C10 equatorial; P2 on C4 axial; C5 on C4 equatorial; C9 on C10 equatorial; C14 on N13 equatorial; C19 on C18 equatorial", "relative_energy_kcal_per_mol": 3.48}

**CP(C)[C@@]12C[C@@H](NN)CN[C@@H]1[C@@H](COc1nnno1)[C@H]2CN**

{"conformer": "1", "shape": "C1-P2-C4-C5 48°; C5-C6-N7-N8 -169°; C6-N7-N8-H33 -93°; C11-C12-C13-O14 -60°; C12-C13-O14-C15 177°", "relative_energy_kcal_per_mol": 0.00}
{"conformer": "2", "shape": "C1-P2-C4-C5 36°; C5-C6-N7-N8 -165°; C6-N7-N8-H33 -88°; C11-C12-C13-O14 -180°; C12-C13-O14-C15 -178°", "relative_energy_kcal_per_mol": 0.55}
{"conformer": "3", "shape": "C1-P2-C4-C5 39°; C5-C6-N7-N8 -167°; C6-N7-N8-H33 88°; C11-C12-C13-O14 -78°; C12-C13-O14-C15 85°", "relative_energy_kcal_per_mol": 1.40}
{"conformer": "4", "shape": "C1-P2-C4-C5 43°; C5-C6-N7-N8 -66°; C6-N7-N8-H33 -86°; C11-C12-C13-O14 -71°; C12-C13-O14-C15 -180°", "relative_energy_kcal_per_mol": 1.68}
{"conformer": "5", "shape": "C1-P2-C4-C5 41°; C5-C6-N7-N8 -167°; C6-N7-N8-H33 87°; C11-C12-C13-O14 -147°; C12-C13-O14-C15 -81°", "relative_energy_kcal_per_mol": 3.30}

**CP(C)[C@@]12C[C@@H](NN)CN[C@@H]1[C@H](COc1nnno1)[C@@H]2CN**

{"conformer": "1", "shape": "C1-P2-C4-C5 -73°; C5-C6-N7-N8 -62°; C6-N7-N8-H33 88°; C11-C12-C13-O14 57°; C12-C13-O14-C15 78°", "relative_energy_kcal_per_mol": 0.00}
{"conformer": "2", "shape": "C1-P2-C4-C5 49°; C5-C6-N7-N8 -71°; C6-N7-N8-H33 -89°; C11-C12-C13-O14 65°; C12-C13-O14-C15 -179°", "relative_energy_kcal_per_mol": 0.10}
{"conformer": "3", "shape": "C1-P2-C4-C5 47°; C5-C6-N7-N8 -168°; C6-N7-N8-H33 85°; C11-C12-C13-O14 -58°; C12-C13-O14-C15 -142°", "relative_energy_kcal_per_mol": 2.17}
{"conformer": "4", "shape": "C1-P2-C4-C5 177°; C5-C6-N7-N8 -179°; C6-N7-N8-H33 82°; C11-C12-C13-O14 69°; C12-C13-O14-C15 80°", "relative_energy_kcal_per_mol": 3.27}
{"conformer": "5", "shape": "C1-P2-C4-C5 -73°; C5-C6-N7-N8 -70°; C6-N7-N8-H33 -84°; C11-C12-C13-O14 66°; C12-C13-O14-C15 -179°", "relative_energy_kcal_per_mol": 3.91}

**CP(C)[C@@]12C[C@@H](NN)CN[C@@H]1[C@H](COc1nnno1)[C@H]2CN**

{"conformer": "1", "shape": "C1-P2-C4-C5 -169°; C5-C6-N7-N8 -63°; C6-N7-N8-H33 89°; C11-C12-C13-O14 86°; C12-C13-O14-C15 77°", "relative_energy_kcal_per_mol": 0.00}
{"conformer": "2", "shape": "C1-P2-C4-C5 -59°; C5-C6-N7-N8 70°; C6-N7-N8-H33 -152°; C11-C12-C13-O14 -70°; C12-C13-O14-C15 -178°", "relative_energy_kcal_per_mol": 0.48}
{"conformer": "3", "shape": "C1-P2-C4-C5 -59°; C5-C6-N7-N8 -70°; C6-N7-N8-H33 87°; C11-C12-C13-O14 170°; C12-C13-O14-C15 102°", "relative_energy_kcal_per_mol": 1.62}
{"conformer": "4", "shape": "C1-P2-C4-C5 -61°; C5-C6-N7-N8 -66°; C6-N7-N8-H33 -86°; C11-C12-C13-O14 -157°; C12-C13-O14-C15 -70°", "relative_energy_kcal_per_mol": 1.76}
{"conformer": "5", "shape": "C1-P2-C4-C5 -60°; C5-C6-N7-N8 -166°; C6-N7-N8-H33 -153°; C11-C12-C13-O14 175°; C12-C13-O14-C15 99°", "relative_energy_kcal_per_mol": 2.82}

**CP(C)[C@@]12C[C@@](S)(C(F)F)c3nnoc3[C@@H]1CS2**

{"conformer": "1", "shape": "C1-P2-C4-C5 173°; C5-C6-S7-H27 -70°; C5-C6-C8-F9 59°", "relative_energy_kcal_per_mol": 0.00}
{"conformer": "2", "shape": "C1-P2-C4-C5 56°; C5-C6-S7-H27 -77°; C5-C6-C8-F9 -60°", "relative_energy_kcal_per_mol": 0.12}
{"conformer": "3", "shape": "C1-P2-C4-C5 172°; C5-C6-S7-H27 -180°; C5-C6-C8-F9 -54°", "relative_energy_kcal_per_mol": 0.82}
{"conformer": "4", "shape": "C1-P2-C4-C5 172°; C5-C6-S7-H27 -175°; C5-C6-C8-F9 -52°", "relative_energy_kcal_per_mol": 0.83}
{"conformer": "5", "shape": "C1-P2-C4-C5 -173°; C5-C6-S7-H27 -68°; C5-C6-C8-F9 59°", "relative_energy_kcal_per_mol": 1.21}

**CP(C)[C@@]12C[C@](S)(C(F)F)c3nnoc3[C@H]1CS2**

{"conformer": "1", "shape": "C1-P2-C4-C5 75°; C5-C6-S7-H27 -68°; C5-C6-C8-F9 56°", "relative_energy_kcal_per_mol": 0.00}
{"conformer": "2", "shape": "C1-P2-C4-C5 59°; C5-C6-S7-H27 174°; C5-C6-C8-F9 -62°", "relative_energy_kcal_per_mol": 0.57}
{"conformer": "3", "shape": "C1-P2-C4-C5 82°; C5-C6-S7-H27 62°; C5-C6-C8-F9 -63°", "relative_energy_kcal_per_mol": 1.50}
{"conformer": "4", "shape": "C1-P2-C4-C5 75°; C5-C6-S7-H27 171°; C5-C6-C8-F9 175°", "relative_energy_kcal_per_mol": 2.16}